Conformers (calculated, isolated molecules, atoms numbered as in the SMILES, hydrogens last, machine-learned potential, ±0.4 kJ/mol):

N#C[C@@H]1CCN(C=O)C(=O)C1:

{"conformer": "1", "shape": "C5-N6-C7-O8 -1°", "energy_above_the_lowest_kj_per_mol": 0.00}
{"conformer": "2", "shape": "C5-N6-C7-O8 2°", "energy_above_the_lowest_kj_per_mol": 0.13}
{"conformer": "3", "shape": "C5-N6-C7-O8 -1°", "energy_above_the_lowest_kj_per_mol": 7.22}
{"conformer": "4", "shape": "C5-N6-C7-O8 3°", "energy_above_the_lowest_kj_per_mol": 10.37}

CC(=O)c1ccc([Si](C)(C)C)c([Si](C)(C)CCl)c1:

{"conformer": "1", "shape": "C1-C2-C4-C5 1°; C6-C7-Si8-C9 16°; C7-C12-Si13-C14 -168°; C12-Si13-C16-Cl17 -176°", "energy_above_the_lowest_kj_per_mol": 0.00}
{"conformer": "2", "shape": "C1-C2-C4-C5 178°; C6-C7-Si8-C9 -18°; C7-C12-Si13-C14 169°; C12-Si13-C16-Cl17 177°", "energy_above_the_lowest_kj_per_mol": 0.37}
{"conformer": "3", "shape": "C1-C2-C4-C5 1°; C6-C7-Si8-C9 93°; C7-C12-Si13-C14 168°; C12-Si13-C16-Cl17 -177°", "energy_above_the_lowest_kj_per_mol": 2.77}
{"conformer": "4", "shape": "C1-C2-C4-C5 -179°; C6-C7-Si8-C9 19°; C7-C12-Si13-C14 74°; C12-Si13-C16-Cl17 178°", "energy_above_the_lowest_kj_per_mol": 2.88}

C#CCC(=C)CO/C=C/C(N)=O:

{"conformer": "1", "shape": "C2-C3-C4-C5 2°; C3-C4-C6-O7 -55°; C4-C6-O7-C8 177°; C6-O7-C8-C9 1°; C8-C9-C10-N11 -179°", "energy_above_the_lowest_kj_per_mol": 0.00}
{"conformer": "2", "shape": "C2-C3-C4-C5 -2°; C3-C4-C6-O7 41°; C4-C6-O7-C8 72°; C6-O7-C8-C9 -1°; C8-C9-C10-N11 179°", "energy_above_the_lowest_kj_per_mol": 0.46}
{"conformer": "3", "shape": "C2-C3-C4-C5 1°; C3-C4-C6-O7 -55°; C4-C6-O7-C8 -71°; C6-O7-C8-C9 173°; C8-C9-C10-N11 179°", "energy_above_the_lowest_kj_per_mol": 3.20}